# Calculated heats of reaction (isolated molecules, 298.15 K, from a machine-learned potential, ±0.8 kcal/mol)

| reaction | heat of reaction (kcal/mol) | ΔG (kcal/mol) |
| --- | --- | --- |
| N#Cc1ccc2c(Cl)c[nH]c2c1 + O[N+](=O)[O-] -> N#Cc1cc([N+](=O)[O-])c2c(Cl)c[nH]c2c1 + O | -21.5 | -20.3 |
| N#Cc1ccc2c(N)c[nH]c2c1 + O[N+](=O)[O-] -> N#Cc1cc([N+](=O)[O-])c2c(N)c[nH]c2c1 + O | -28.1 | -26.1 |
| N#Cc1ccc2c(S)c[nH]c2c1 + O[N+](=O)[O-] -> N#Cc1ccc2c(S)c([N+](=O)[O-])[nH]c2c1 + O | -28.1 | -26.3 |
| N#Cc1ccc2c([N+](=O)[O-])c[nH]c2c1 + O -> NC(=O)c1ccc2c([N+](=O)[O-])c[nH]c2c1 | -18.6 | -7.2 |
| N#Cc1ccc2cc[nH]c2c1 + O[N+](=O)[O-] -> N#Cc1cc([N+](=O)[O-])c2cc[nH]c2c1 + O | -28.7 | -27.3 |
| NC(=O)c1c[nH]c2cc(-c3ccccc3)ccc12 + C -> Cc1c[nH]c2cc(-c3ccccc3)ccc12 + NC=O | 9.8 | 6.6 |
| NC(=O)c1c[nH]c2cc(C(=O)O)ccc12 -> NC(=O)c1c[nH]c2ccccc12 + O=C=O | -3.2 | -13.9 |
| NC(=O)c1c[nH]c2cc(C3CC3)ccc12 + O -> N + O=C(O)c1c[nH]c2cc(C3CC3)ccc12 | -1.4 | -1.2 |
| NC(=O)c1c[nH]c2cc(Cl)ccc12 + ClCl -> NC(=O)c1c(Cl)[nH]c2cc(Cl)ccc12 + Cl | -27.5 | -28.0 |
| NC(=O)c1c[nH]c2cc(N)ccc12 + O[N+](=O)[O-] -> NC(=O)c1c[nH]c2cc(N)c([N+](=O)[O-])cc12 + O | -31.8 | -30.1 |
| NC(=O)c1c[nH]c2cc([N+](=O)[O-])ccc12 + O[N+](=O)[O-] -> NC(=O)c1c[nH]c2c([N+](=O)[O-])c([N+](=O)[O-])ccc12 + O | -21.2 | -19.6 |
| NC(=O)c1ccc2c(C(=O)O)c[nH]c2c1 + CO -> COC(=O)c1c[nH]c2cc(C(N)=O)ccc12 + O | -4.7 | -3.4 |